Calculated bond lengths and angles of O=C(O)C(C(=O)O)C(=O)O (gas phase, atoms numbered as in the SMILES, hydrogens last)

bond: length (Å)
O1=C2: 1.215
C2-O3: 1.303
C2-C4: 1.540
C4-C5: 1.540
C5=O6: 1.215
C5-O7: 1.303
C4-C8: 1.540
C8=O9: 1.214
C8-O10: 1.303
O3-H11: 0.995
C4-H12: 1.098
O7-H13: 0.995
O10-H14: 0.995

angle: value (degrees)
O1-C2-O3: 122.0
O1-C2-C4: 120.3
O3-C2-C4: 117.6
C2-C4-C5: 114.6
C2-C4-C8: 114.5
C5-C4-C8: 114.5
C4-C5-O6: 120.4
C4-C5-O7: 117.6
O6-C5-O7: 122.0
C4-C8-O9: 120.4
C4-C8-O10: 117.6
O9-C8-O10: 122.0